Geometry, computed (isolated molecules, Å, at the energy minimum)

C[C@H](c1ncc[nH]1)[C@H]1CCC[C@@H]2OCN(C#N)[C@H]12, C13H18N4O

Rotational constants (GHz): 0.601, 0.382, 0.296

36
C[C@H](c1ncc[nH]1)[C@H]1CCC[C@@H]2OCN(C#N)[C@H]12
H -2.56 0.31 2.05
C -1.85 1.12 1.89
H 4.10 0.77 -2.18
H 0.47 -2.54 2.18
H -3.09 -1.67 -1.82
C -0.74 0.21 -0.67
O -3.04 0.10 -0.83
H 0.79 -1.98 -0.27
N -1.14 -0.81 -1.67
C 1.32 -1.96 1.81
H 2.14 -2.65 1.63
C 2.07 -0.36 0.07
C -2.00 1.07 -0.64
N 2.70 0.53 0.81
C 3.62 1.12 -0.03
C -2.60 -0.70 -1.88
C 3.55 0.58 -1.28
N 0.47 -1.38 -3.48
C -2.22 1.88 0.61
H -0.17 0.07 2.73
N 2.56 -0.37 -1.20
H -1.93 1.80 2.74
H -1.58 2.77 0.54
H -2.80 -0.23 -2.85
H 1.63 -1.26 2.57
H -3.25 2.22 0.63
H 2.21 -0.92 -1.97
H 0.29 1.35 1.62
H -1.16 -1.21 0.84
H -2.00 1.73 -1.52
H 0.11 0.78 -1.05
H 4.29 1.89 0.33
C -0.38 -0.46 0.65
C -0.44 0.55 1.79
C 0.95 -1.24 0.52
C -0.32 -1.10 -2.66

C[C@H](c1ncc[nH]1)[C@H]1SS[C@H](C(N)=O)[C@H]1B(O)O, C9H14BN3O3S2

Rotational constants (GHz): 0.464, 0.326, 0.291

32
C[C@H](c1ncc[nH]1)[C@H]1SS[C@H](C(N)=O)[C@H]1B(O)O
H -3.01 -3.12 2.38
N 2.09 -0.25 -0.22
O -0.01 2.50 1.86
O 0.14 0.64 3.28
H 0.84 2.05 -0.22
H -2.69 -2.80 0.69
C 0.40 1.42 -0.99
H 0.38 -1.31 1.10
C 1.35 0.28 -1.18
C -0.69 -1.16 0.92
H -0.28 1.68 -3.04
H 1.05 -0.17 -3.21
C 0.23 2.24 -2.26
S -0.97 -1.81 -0.77
H 1.19 2.58 -2.64
C 2.44 -1.37 -2.14
H -1.59 1.90 -0.39
O -1.11 -1.73 3.19
H 3.46 -1.90 -0.27
C -0.98 1.00 -0.43
B -0.23 1.16 2.10
H -0.38 3.13 -2.05
C -1.02 0.35 0.96
C 2.77 -1.29 -0.82
H 2.77 -2.03 -2.93
C -1.45 -1.89 2.02
N 1.55 -0.35 -2.36
H -0.16 -0.28 3.39
S -1.92 -0.13 -1.51
H 0.41 2.91 2.62
H -2.08 0.42 1.26
N -2.49 -2.65 1.66